Geometry (calculated, isolated molecules, Å, at the energy minimum)

23
C9H11NO2
H -2.324 -1.605 -3.543
C 2.143 0.113 2.884
H -0.412 -2.185 -1.880
O 0.152 -1.001 0.085
N -0.778 -0.364 -0.800
C 1.870 1.478 2.930
C -0.095 -0.032 -2.076
C -2.339 -1.292 -2.500
H 2.330 2.102 3.682
O -2.966 -0.029 -2.463
H -0.284 1.665 0.306
H 0.976 -0.163 -2.069
H -0.489 0.850 -2.559
H 2.819 -0.331 3.602
C 1.000 2.028 2.000
C 1.551 -0.691 1.923
H 1.749 -1.752 1.876
H 0.780 3.086 2.026
H -2.910 -2.031 -1.930
C -0.934 -1.241 -1.961
C 0.678 -0.123 0.997
C 0.397 1.237 1.023
H -2.913 0.279 -1.553

Structure: OC[C@H]1C[N@]1Oc1ccccc1

18
C5H8F3NO
C 0.678 0.650 2.058
H 1.003 -1.460 0.598
H -2.022 -0.502 -2.336
F -0.319 0.221 2.825
H -0.083 -1.770 -1.712
C 0.530 -0.692 -0.000
C -1.383 -0.066 -1.571
C -0.555 -1.170 -0.930
C 1.388 0.484 -0.278
F 0.956 1.908 2.389
H 2.396 0.464 0.110
N 0.300 0.582 0.703
H -1.231 -1.825 -0.380
H -1.675 0.944 0.033
F 1.761 -0.083 2.380
H -0.735 0.661 -2.072
H 1.232 1.080 -1.164
O -2.242 0.574 -0.652

Structure: OCC[C@H]1C[N@]1C(F)(F)F

18
C5H8F3NO
C -0.534 0.657 1.854
H -0.500 1.841 -0.929
C 0.287 0.651 0.620
H 0.051 0.333 -2.807
C -0.528 -1.683 1.091
C -0.333 0.777 -0.747
H -1.608 0.637 1.721
H -1.300 0.281 -0.794
H 1.275 1.085 0.685
F -0.703 -2.473 2.149
F 0.139 -2.373 0.164
N 0.200 -0.549 1.468
F -1.764 -1.463 0.588
O 1.748 1.041 -1.842
C 0.566 0.249 -1.847
H -0.176 1.132 2.754
H 0.804 -0.801 -1.673
H 2.376 0.657 -2.455

Structure: OCC[C@H]1C[N@@]1C(F)(F)F

18
C5H10ClNO
Cl -1.309 1.486 2.748
C -0.959 -0.168 2.077
H 0.114 -0.797 -2.232
C -1.294 0.649 -0.262
O 1.012 -2.002 -0.803
N -0.631 -0.234 0.692
H -0.128 -0.541 2.666
H 1.854 -1.015 -2.345
H 1.429 1.242 -1.580
H -1.596 0.174 -1.184
H 2.186 0.316 -0.291
H -1.976 1.384 0.143
C 1.268 0.425 -0.872
C 0.149 0.825 0.056
H -1.858 -0.744 2.267
H 0.359 1.676 0.694
H 0.343 -1.812 -0.134
C 1.036 -0.865 -1.643

Structure: OCC[C@H]1C[N@]1CCl

28
C11H12F3NO
C -0.077 -1.340 -0.071
H 3.296 -0.697 -1.837
C 0.437 -0.044 -0.140
H -0.588 1.004 2.535
F 2.164 -3.480 -3.199
H -1.538 3.106 2.248
C 2.562 -3.297 -1.930
O -1.294 1.253 3.145
H -2.921 2.437 3.097
H -1.955 0.765 -0.769
C -2.643 1.610 1.143
F 2.357 -4.456 -1.293
H -0.328 3.155 0.359
C 1.653 0.183 -0.780
C -1.604 1.338 0.084
C -2.092 2.182 2.441
C 0.619 -2.395 -0.640
C -0.471 2.252 -0.217
H -3.381 2.301 0.728
H -3.163 0.679 1.376
F 3.882 -3.089 -1.968
N -0.241 1.007 0.512
H 0.224 -3.398 -0.580
H -0.125 2.289 -1.242
C 1.834 -2.163 -1.277
H -1.014 -1.513 0.441
H 2.057 1.185 -0.820
C 2.350 -0.874 -1.347

Structure: OCC[C@H]1CN1c1ccc(C(F)(F)F)cc1

16
C4H9NOS
H 2.447 -0.131 0.040
C 1.789 0.176 -0.777
H -1.971 -1.380 -0.463
H 1.111 1.696 0.223
H 2.332 0.069 -1.715
C -1.579 -0.947 0.451
H -0.957 0.725 2.711
O 1.455 1.548 -0.663
S -1.334 1.617 1.788
C 0.562 -0.712 -0.791
N -0.173 -0.531 0.453
H -0.061 -0.476 -1.664
C -1.208 0.483 0.417
H -1.931 -1.390 1.371
H -1.350 1.009 -0.520
H 0.869 -1.757 -0.861

Structure: OCC[N@]1C[C@H]1S